Electron affinities of radicals (calculated, gas phase, 298.15 K, machine-learned potential, ±0.03 eV):

radical: anion | electron affinity (eV)
COC(=O)N1CCC[C](C(=O)O)C1: COC(=O)N1CCC[C-](C(=O)O)C1 | 1.962
COC(=O)N1CC1C(C)C[O]: COC(=O)N1CC1C(C)C[O-] | 2.175
COC(=O)NC(=O)[C]1C(N)CCCC1SC: COC(=O)NC(=O)[C-]1C(N)CCCC1SC | 2.218
COC(=O)[N]C1CCS1: COC(=O)[N-]C1CCS1 | 2.962
COC(=O)[N]c1cccnc1: COC(=O)[N-]c1cccnc1 | 3.013
COC(=O)NC(=O)C1=N[N]N=C1N(C)C1CCCCCCC1: COC(=O)NC(=O)c1n[n-]nc1N(C)C1CCCCCCC1 | 3.116
COC(=O)[N]c1cnnn1CSc1ccc(N)c([N+](=O)[O-])n1: COC(=O)[N-]c1cnnn1CSc1ccc(N)c([N+](=O)[O-])n1 | 3.262
COC(=O)[N]C(=O)C1C(N)CCCC1SC: COC(=O)[N-]C(=O)C1C(N)CCCC1SC | 3.497
COC(=O)Nc1cnnn1CSc1ccc([NH])c([N+](=O)[O-])n1: COC(=O)Nc1cnnn1CSc1ccc([NH-])c([N+](=O)[O-])n1 | 3.515
COC(=O)[N]c1nsc(C#N)n1: COC(=O)[N-]c1nsc(C#N)n1 | 3.583
COC(=O)[N]C(=O)c1n[nH]nc1N(C)C1CCCCCCC1: COC(=O)[N-]C(=O)c1n[nH]nc1N(C)C1CCCCCCC1 | 3.654
COC(=O)N1CCCC(C([O])=O)C1: COC(=O)N1CCCC(C(=O)[O-])C1 | 3.703
COC(=O)[N]C(=O)C1CCCCC1OC(F)(F)F: COC(=O)[N-]C(=O)C1CCCCC1OC(F)(F)F | 3.897
COC(=O)[N]S(=O)(=O)C1CCOCN1: COC(=O)[N-]S(=O)(=O)C1CCOCN1 | 4.168